**Calculated bond strengths (isolated molecules, 298.15 K, ±0.6 kcal/mol)**

**CN(C)CNS(=O)(=O)c1cccc(F)c1**

bond: radicals formed; bond dissociation enthalpy (kcal/mol)
N-S: CN(C)C[NH] + O=[S](=O)c1cccc(F)c1; 75.2
C-N: C[N]C + [CH2]NS(=O)(=O)c1cccc(F)c1; 77.8
C-N: [CH3] + C[N]CNS(=O)(=O)c1cccc(F)c1; 80.6
C-S: CN(C)CN[S](=O)=O + Fc1c[c]ccc1; 84.2
C-N: [CH2]N(C)C + [NH]S(=O)(=O)c1cccc(F)c1; 84.3
C-H: CN(C)[CH]NS(=O)(=O)c1cccc(F)c1 + [H]; 91.6
C-H: [CH2]N(C)CNS(=O)(=O)c1cccc(F)c1 + [H]; 92.7
N-H: CN(C)C[N]S(=O)(=O)c1cccc(F)c1 + [H]; 101.3
C-H: CN(C)CNS(=O)(=O)c1c[c]cc(F)c1 + [H]; 113.4
C-H: CN(C)CNS(=O)(=O)c1[c]ccc(F)c1 + [H]; 115.1
C-H: CN(C)CNS(=O)(=O)c1cc[c]c(F)c1 + [H]; 115.6
C-H: CN(C)CNS(=O)(=O)c1[c]c(F)ccc1 + [H]; 116.7
C-F: CN(C)CNS(=O)(=O)c1c[c]ccc1 + [F]; 126.1

**CCOC1CCCc2cc(C(F)(F)F)cc(Br)c21**

C-O: CC[O] + FC(F)(F)c1cc(Br)c2c(c1)CCC[CH]2; 72.1
C-Br: CCOC1CCCc2cc(C(F)(F)F)c[c]c21 + [Br]; 82.6
C-H: CCOC1CC[CH]c2cc(C(F)(F)F)cc(Br)c21 + [H]; 86.3
C-H: CCO[C]1CCCc2cc(C(F)(F)F)cc(Br)c21 + [H]; 86.8
C-C: [CH3] + [CH2]OC1CCCc2cc(C(F)(F)F)cc(Br)c21; 87.4
C-O: [CH2]C + [O]C1CCCc2cc(C(F)(F)F)cc(Br)c21; 87.6
C-H: C[CH]OC1CCCc2cc(C(F)(F)F)cc(Br)c21 + [H]; 94.6
C-H: CCOC1C[CH]Cc2cc(C(F)(F)F)cc(Br)c21 + [H]; 98.1
C-H: CCOC1[CH]CCc2cc(C(F)(F)F)cc(Br)c21 + [H]; 99.2
C-H: [CH2]COC1CCCc2cc(C(F)(F)F)cc(Br)c21 + [H]; 102.6
C-C: CCOC1CCCc2c[c]cc(Br)c21 + F[C](F)F; 110.1
C-H: CCOC1CCCc2[c]c(C(F)(F)F)cc(Br)c21 + [H]; 114.4
C-H: CCOC1CCCc2cc(C(F)(F)F)[c]c(Br)c21 + [H]; 115.2
C-F: CCOC1CCCc2cc([C](F)F)cc(Br)c21 + [F]; 119.2

**C=CCCC(N)Oc1ccccc1**

C-O: C=CCC[CH]N + [O]c1ccccc1; 66.9
C-C: [CH2]C=C + [CH2]C(N)Oc1ccccc1; 76.3
C-H: C=C[CH]CC(N)Oc1ccccc1 + [H]; 85.3
C-C: [CH2]CC=C + N[CH]Oc1ccccc1; 88.3
C-N: C=CCC[CH]Oc1ccccc1 + [NH2]; 89.0
C-H: C=CCC[C](N)Oc1ccccc1 + [H]; 94.6
C-H: C=CC[CH]C(N)Oc1ccccc1 + [H]; 100.1
C-C: [CH]=C + [CH2]CC(N)Oc1ccccc1; 100.1
C-O: C=CCCC(N)[O] + [c]1ccccc1; 101.6
N-H: C=CCCC([NH])Oc1ccccc1 + [H]; 102.5
C-H: C=[C]CCC(N)Oc1ccccc1 + [H]; 106.8
C-H: [CH]=CCCC(N)Oc1ccccc1 + [H]; 111.4
C-H: C=CCCC(N)Oc1[c]cccc1 + [H]; 111.5
C-H: C=CCCC(N)Oc1c[c]ccc1 + [H]; 112.1
C-H: C=CCCC(N)Oc1cc[c]cc1 + [H]; 113.7

**O=[N+]([O-])c1ccnc(OC(F)(F)F)n1**

C-N: O=[N+][O-] + FC(F)(F)Oc1n[c]ccn1; 62.8
C-O: [O]c1nccc([N+](=O)[O-])n1 + F[C](F)F; 93.1
C-H: O=[N+]([O-])c1c[c]nc(OC(F)(F)F)n1 + [H]; 109.2
C-O: O=[N+]([O-])c1ccn[c]n1 + [O]C(F)(F)F; 111.7
C-H: O=[N+]([O-])c1[c]cnc(OC(F)(F)F)n1 + [H]; 118.5
C-F: O=[N+]([O-])c1ccnc(O[C](F)F)n1 + [F]; 126.5

**C[Si](C)(C)C1C=C(Cl)C1**

C-Si: C[Si](C)C + ClC1=C[CH]C1; 82.0
C-H: C[Si](C)(C)[C]1C=C(Cl)C1 + [H]; 86.9
C-H: C[Si](C)(C)C1[CH]C(Cl)=C1 + [H]; 91.6
C-Si: [CH3] + C[Si](C)C1C=C(Cl)C1; 92.7
C-Cl: C[Si](C)(C)C1C=[C]C1 + [Cl]; 98.3
C-H: [CH2][Si](C)(C)C1C=C(Cl)C1 + [H]; 101.2
C-H: C[Si](C)(C)C1[C]=C(Cl)C1 + [H]; 113.6

**CS(=O)(=O)OC=CC#N**

O-S: C[S](=O)=O + N#CC=C[O]; 53.9
C-S: [CH3] + N#CC=CO[S](=O)=O; 79.8
C-O: CS([O])(=O)=O + [CH]=CC#N; 99.8
C-H: [CH2]S(=O)(=O)OC=CC#N + [H]; 105.0
C-H: CS(=O)(=O)OC=[C]C#N + [H]; 109.9
C-H: CS(=O)(=O)O[C]=CC#N + [H]; 112.8
C-C: [CH]=COS(C)(=O)=O + [C]#N; 133.9